**Electron affinities of radicals (calculated, gas phase, 298.15 K, machine-learned potential, ±0.02 eV)**

radical	anion	electron affinity (eV)
[NH]CCC(=O)OO	[NH-]CCC(=O)OO	1.328
N[CH]C(=O)OO	N[CH-]C(=O)OO	1.493
[NH]c1ccc(CC(=O)OO)cc1	[NH-]c1ccc(CC(=O)OO)cc1	1.956
O=C([CH]C1CC1)OO	O=C([CH-]C1CC1)OO	1.986
Nc1ccc([CH]C(=O)OO)cc1	Nc1ccc([CH-]C(=O)OO)cc1	2.106
O=C([CH]F)OO	O=C([CH-]F)OO	2.203
NC[CH]C(=O)OO	NC[CH-]C(=O)OO	2.299
O=C([CH]Cc1ccccc1)OO	O=C([CH-]Cc1ccccc1)OO	2.301
[O]OC(=O)CC1CC1	O=C(CC1CC1)O[O-]	2.438
O=C([CH]Br)OO	O=C([CH-]Br)OO	2.521
O=C([CH]CCO)OO	O=C([CH-]CCO)OO	2.528
[O]OC(=O)CCCO	O=C(CCCO)O[O-]	2.538
Nc1ccc(CC(=O)O[O])cc1	Nc1ccc(CC(=O)O[O-])cc1	2.556
NCCC(=O)O[O]	NCCC(=O)O[O-]	2.568
[O]OC(=O)CCc1ccccc1	O=C(CCc1ccccc1)O[O-]	2.589
NCC(=O)O[O]	NCC(=O)O[O-]	2.620
[O]OC(=O)CCF	O=C(CCF)O[O-]	2.677
O=C([CH]CF)OO	O=C([CH-]CF)OO	2.684
[O]OC(=O)CCCl	O=C(CCCl)O[O-]	2.745
[O]OC(=O)CF	O=C(CF)O[O-]	2.837
[O]OC(=O)CBr	O=C(CBr)O[O-]	2.906
[O]OC(=O)CC(F)(F)F	O=C(CC(F)(F)F)O[O-]	2.935
N#Cc1ccc([CH]C(=O)OO)cc1	N#Cc1ccc([CH-]C(=O)OO)cc1	3.011
N#Cc1ccc(CC(=O)O[O])cc1	N#Cc1ccc(CC(=O)O[O-])cc1	3.031
O=C([CH]C(F)(F)F)OO	O=C([CH-]C(F)(F)F)OO	3.239